Proton affinities, calculated (isolated molecules, 298.15 K, machine-learned potential, ±1.9 kJ/mol)

**C=CCC(N)C(F)F**

ion formed: atom | proton affinity (kJ/mol)
C=CCC([NH3+])C(F)F: N | 901

**C=CCC(N)CBr**

C=CCC([NH3+])CBr: N | 923

**C=CCC(N)CC(=O)O**

C=CCC([NH3+])CC(=O)O: N | 949